## Reaction thermochemistry (computed, gas phase, 298.15 K, ±3 kJ/mol)

reaction                                                   reaction enthalpy (kJ/mol)
COC(=O)c1cc(C)cc(Br)c1 + Cl ⇌ COC(=O)c1cc(C)cc(Cl)c1 + Br  4.5